Conformers of CC(=O)[C@@H]1C=C[C@@H](Oc2ccccc2)C=C1 (computed, isolated molecules, atoms numbered as in the SMILES, hydrogens last, machine-learned potential, ±0.1 kcal/mol)

conformer: shape, relative energy (kcal/mol)
1: C1-C2-C4-C5 77°; C6-C7-O8-C9 -80°; C7-O8-C9-C10 2°, 0.00
2: C1-C2-C4-C5 76°; C6-C7-O8-C9 -158°; C7-O8-C9-C10 177°, 0.02
3: C1-C2-C4-C5 -50°; C6-C7-O8-C9 -159°; C7-O8-C9-C10 179°, 0.93
4: C1-C2-C4-C5 53°; C6-C7-O8-C9 64°; C7-O8-C9-C10 -179°, 1.12
5: C1-C2-C4-C5 -73°; C6-C7-O8-C9 -79°; C7-O8-C9-C10 -1°, 1.13